Acidities (calculated, isolated molecules, 298.15 K, machine-learned potential, ±0.5 kcal/mol)

O=C1CC(CF)CO1

| ion formed | atom | deprotonation enthalpy (kcal/mol) |
| --- | --- | --- |
| O=C1[CH-]C(CF)CO1 | C | 360.7 |

O=C1CC(CO)CO1

| ion formed | atom | deprotonation enthalpy (kcal/mol) |
| --- | --- | --- |
| O=C1CC(C[O-])CO1 | O | 360.3 |
| O=C1[CH-]C(CO)CO1 | C | 362.8 |

O=C1CC(F)CO1

| ion formed | atom | deprotonation enthalpy (kcal/mol) |
| --- | --- | --- |
| O=C1[CH-]C(F)CO1 | C | 353.4 |